**Conformers (computed, isolated molecules, atoms numbered as in the SMILES, hydrogens last, from a machine-learned potential, ±0.004 eV)**

**CC(=N)c1ccc(F)cc1**

conformer: shape; ΔE (eV)
- 1: C1-C2-C4-C5 -179°; 0.000
- 2: C1-C2-C4-C5 155°; 0.062

**C=Cc1cccc(OC(C)=O)c1CO**

conformer: shape | ΔE (eV)
- 1: C1-C2-C3-C4 34°; C6-C7-O8-C9 114°; C7-O8-C9-C10 -178°; C7-C12-C13-O14 105°; C12-C13-O14-H26 -58°; hydrogen bond O14-H···O11 2.07 Å | 0.000
- 2: C1-C2-C3-C4 -33°; C6-C7-O8-C9 -114°; C7-O8-C9-C10 180°; C7-C12-C13-O14 -105°; C12-C13-O14-H26 58°; hydrogen bond O14-H···O11 2.06 Å | 0.002
- 3: C1-C2-C3-C4 -148°; C6-C7-O8-C9 110°; C7-O8-C9-C10 -178°; C7-C12-C13-O14 98°; C12-C13-O14-H26 -54°; hydrogen bond O14-H···O11 2.00 Å | 0.038
- 4: C1-C2-C3-C4 36°; C6-C7-O8-C9 90°; C7-O8-C9-C10 172°; C7-C12-C13-O14 65°; C12-C13-O14-H26 31° | 0.122

**NC(=O)C1=C[C@@H]1CF**

- 1: H9-N1-C2-O3 171°; N1-C2-C4-C5 165°; C5-C6-C7-F8 -132° | 0.000
- 2: H9-N1-C2-O3 179°; N1-C2-C4-C5 -4°; C5-C6-C7-F8 82° | 0.097
- 3: H9-N1-C2-O3 -173°; N1-C2-C4-C5 -172°; C5-C6-C7-F8 85° | 0.102
- 4: H9-N1-C2-O3 -9°; N1-C2-C4-C5 14°; C5-C6-C7-F8 -29° | 0.127

**C[C@@H](C#N)Oc1[nH]nnc1/C=C/C1CC1**

- 1: C1-C2-O5-C6 168°; C2-O5-C6-N7 109°; N9-C10-C11-C12 164°; C11-C12-C13-C14 145° | 0.000
- 2: C1-C2-O5-C6 168°; C2-O5-C6-N7 106°; N9-C10-C11-C12 166°; C11-C12-C13-C14 -20° | 0.054
- 3: C1-C2-O5-C6 169°; C2-O5-C6-N7 104°; N9-C10-C11-C12 169°; C11-C12-C13-C14 18° | 0.057
- 4: C1-C2-O5-C6 72°; C2-O5-C6-N7 -114°; N9-C10-C11-C12 10°; C11-C12-C13-C14 -147° | 0.080

**C[C@@H](C#N)Oc1[nH]nnc1/C=C\C1CC1**

- 1: C1-C2-O5-C6 176°; C2-O5-C6-N7 127°; N9-C10-C11-C12 144°; C11-C12-C13-C14 144° | 0.000
- 2: C1-C2-O5-C6 168°; C2-O5-C6-N7 89°; N9-C10-C11-C12 -8°; C11-C12-C13-C14 146° | 0.018
- 3: C1-C2-O5-C6 168°; C2-O5-C6-N7 99°; N9-C10-C11-C12 -11°; C11-C12-C13-C14 146° | 0.020

**C#CCCOC(=O)OCOC**

- 1: C2-C3-C4-O5 -180°; C3-C4-O5-C6 -179°; C4-O5-C6-O7 1°; O5-C6-O8-C9 -173°; C6-O8-C9-O10 84° | 0.000
- 2: C2-C3-C4-O5 61°; C3-C4-O5-C6 78°; C4-O5-C6-O7 1°; O5-C6-O8-C9 -173°; C6-O8-C9-O10 85° | 0.010
- 3: C2-C3-C4-O5 61°; C3-C4-O5-C6 78°; C4-O5-C6-O7 1°; O5-C6-O8-C9 -179°; C6-O8-C9-O10 101° | 0.022
- 4: C2-C3-C4-O5 66°; C3-C4-O5-C6 -175°; C4-O5-C6-O7 0°; O5-C6-O8-C9 -173°; C6-O8-C9-O10 85° | 0.023
- 5: C2-C3-C4-O5 -180°; C3-C4-O5-C6 -180°; C4-O5-C6-O7 -1°; O5-C6-O8-C9 180°; C6-O8-C9-O10 178° | 0.033